Distorted molecules: calculated positions (bohr), displacements from the relaxed shape (bohr), forces (hartree/bohr, ±0.00018) and work on the way back, half of force times distance (hartree); atoms in the order of the SMILES, hydrogens last

CS(=O)(=O)COO:

atom x y z dx dy dz Fx Fy Fz work
C1 3.092 -0.240 1.115 0.017 -0.020 0.032 -0.0197 0.0314 -0.0006 0.0005
S2 0.773 -0.798 -1.245 -0.016 0.030 0.018 0.0189 -0.0578 -0.0106 0.0011
O3 1.211 -3.349 -2.291 0.025 -0.053 0.001 -0.0093 0.0453 0.0172 0.0013
O4 0.675 1.358 -2.875 -0.020 0.008 0.019 -0.0004 0.0087 -0.0055 0.0000
C5 -2.110 -0.892 0.441 0.015 -0.032 -0.038 -0.0027 0.0160 0.0381 0.0010
O6 -2.688 1.560 1.484 -0.016 0.011 0.071 0.0013 -0.0189 -0.0149 0.0006
O7 -3.788 3.006 -0.584 -0.016 0.012 0.047 -0.0062 -0.0030 0.0114 -0.0003
H8 2.524 1.571 2.101 -0.031 0.071 0.025 0.0091 -0.0227 -0.0093 0.0011
H9 3.199 -1.838 2.349 0.012 -0.007 -0.001 0.0006 -0.0070 0.0067 0.0000
H10 4.803 0.023 0.042 -0.049 -0.012 -0.040 0.0069 0.0011 -0.0004 0.0002
H11 -1.958 -2.148 2.098 -0.056 -0.032 0.004 0.0040 0.0032 -0.0083 0.0002
H12 -3.555 -1.573 -0.783 0.019 -0.017 0.025 -0.0112 -0.0025 -0.0122 0.0002
H13 -2.297 3.201 -1.593 -0.003 -0.079 0.094 0.0087 0.0061 -0.0115 0.0008

Sum of the work: 0.0067 hartree. Energy above the relaxed shape: 0.0069 hartree

CC#C/C=C/C=C\C=C/NC(C)=O:

atom x y z dx dy dz Fx Fy Fz work
C1 -6.995 -8.297 6.171 -0.105 0.058 -0.184 0.1345 -0.0637 0.1190 0.0199
C2 -4.704 -6.959 5.533 -0.074 -0.010 -0.110 0.1121 0.0851 -0.0293 0.0030
C3 -2.709 -5.550 4.997 0.059 0.221 -0.034 -0.1680 -0.1205 0.0454 0.0190
C4 -0.467 -4.594 4.396 0.093 -0.186 0.059 -0.1619 0.1144 -0.1857 0.0236
C5 -0.471 -2.579 2.533 0.052 0.044 0.016 -0.0362 -0.0781 0.0516 0.0022
C6 1.643 -1.400 1.980 -0.103 -0.131 0.134 0.1297 0.0851 -0.0623 0.0164
C7 1.897 0.632 -0.007 -0.042 0.088 -0.059 0.0334 -0.0423 0.0583 0.0043
C8 -0.117 1.492 -1.611 -0.032 0.033 -0.076 0.0446 -0.0194 0.0483 0.0029
C9 0.124 3.346 -3.222 -0.015 0.071 0.080 -0.0218 0.0398 -0.0895 0.0020
N10 2.412 4.633 -3.921 0.060 0.068 -0.049 -0.0383 -0.0333 0.0218 0.0028
C11 2.345 6.405 -5.811 -0.108 0.009 -0.096 0.0409 -0.0032 0.0491 0.0046
C12 5.025 7.563 -5.852 0.000 0.013 0.269 -0.1267 0.0494 -0.2517 0.0335
O13 0.433 6.892 -6.908 -0.183 -0.109 0.035 -0.0028 0.0153 -0.0226 0.0010
H14 -6.959 -8.791 8.583 0.011 -0.165 0.191 -0.0009 0.0172 -0.0673 0.0079
H15 -8.500 -7.420 5.881 0.085 -0.075 0.108 -0.1323 0.0765 -0.0304 0.0101
H16 -6.922 -10.103 5.424 -0.013 0.104 -0.035 -0.0050 -0.0353 -0.0200 0.0015
H17 0.816 -4.884 5.426 -0.353 -0.029 0.083 0.1977 -0.0415 0.1402 0.0285
H18 -2.153 -2.140 1.497 0.111 0.062 -0.037 -0.0100 -0.0019 0.0021 0.0007
H19 3.658 -2.001 2.895 0.222 -0.233 0.005 -0.0560 0.0162 -0.0189 0.0082
H20 3.923 1.465 -0.055 0.125 0.099 0.151 -0.0397 -0.0132 -0.0045 0.0035
H21 -1.831 0.612 -1.251 0.112 -0.031 0.069 -0.0328 -0.0100 -0.0035 0.0018
H22 -1.575 3.733 -4.653 -0.134 -0.142 -0.211 0.0442 -0.0002 0.0378 0.0069
H23 4.079 4.100 -3.132 0.141 -0.072 -0.218 -0.0107 0.0043 -0.0035 0.0005
H24 4.815 9.609 -6.636 0.025 0.054 -0.146 0.0047 -0.0315 0.0248 0.0026
H25 5.865 6.688 -7.744 -0.008 -0.002 0.043 -0.0082 0.0116 0.0418 -0.0009
H26 6.110 7.399 -4.517 -0.178 0.118 0.005 0.1096 -0.0209 0.1491 0.0106

Sum of the work: 0.2170 hartree. Energy above the relaxed shape: 0.2138 hartree